Conformers of N#CCNC(=S)Nc1cccs1, computed (isolated molecules, atoms numbered as in the SMILES, hydrogens last, ±0.4 kJ/mol)

conformer: shape | ΔE (kJ/mol)
1: C2-C3-N4-C5 178°; C3-N4-C5-S6 -1°; N4-C5-N7-C8 -9°; C5-N7-C8-C9 81° | 0.00
2: C2-C3-N4-C5 98°; C3-N4-C5-S6 8°; N4-C5-N7-C8 0°; C5-N7-C8-C9 79° | 0.99
3: C2-C3-N4-C5 89°; C3-N4-C5-S6 8°; N4-C5-N7-C8 9°; C5-N7-C8-C9 -85° | 1.73
4: C2-C3-N4-C5 179°; C3-N4-C5-S6 -5°; N4-C5-N7-C8 -178°; C5-N7-C8-C9 9° | 22.57